Reaction thermochemistry, calculated (isolated molecules, 298.15 K, machine-learned potential, ±0.7 kcal/mol):

| reaction | type | heat of reaction (kcal/mol) |
| --- | --- | --- |
| C#CC=CC=CC1CCC1 + water (O) → C#CCC(O)C=CC1CCC1 | addition of water to the C=C bond | -3.3 |
| C#CC=CC=CC1CCC1 + bromine (BrBr) → C#CC(Br)C(Br)C=CC1CCC1 | addition of bromine to the C=C bond | -18.4 |
| C#CC=CC=CC1CCC1 + chlorine (ClCl) → C#CC=CC=CC1(Cl)CCC1 + hydrogen chloride (Cl) | chlorination of a saturated carbon | -31.8 |
| C#CC=CC=CC1CCC1 + hydrogen chloride (Cl) → C#CC(Cl)CC=CC1CCC1 | addition of hydrogen chloride to the C=C bond | -4.5 |
| C#CC=CC=CC1CCC1 + hydrogen ([H][H]) → C#CC=CC=CCCCC | opening of the four-membered ring with hydrogen | -33.5 |
| C#CC=CC=CC1CCC1 + hydrogen ([H][H]) → C#CCCC=CC1CCC1 | hydrogenation of the C=C bond | -20.2 |
| C#CC=CC=CC1CCC1 + 1,3-butadiene (C=CC=C) → C#CC1CC=CCC1C=CC1CCC1 | Diels-Alder reaction with 1,3-butadiene | -32.2 |
| C#CC=CC=CC1CCC1 + 1,3-butadiene (C=CC=C) → C#CC=CC1CC=CCC1C1CCC1 | Diels-Alder reaction with 1,3-butadiene | -35.1 |